Calculated effects of one substituent (gas phase, 298.15 K, machine-learned potential, ±0.5 kcal/mol)

Bond dissociation enthalpy:

substituent: molecule, product, bond dissociation enthalpy (kcal/mol)
dimethylamino: CN(C)COC(=O)C(O)N(C)C, CN(C)[CH]OC(=O)C(O)N(C)C + [H], 95.5
carbamoyl: CN(C)COC(=O)C(O)C(N)=O, CN(C)[CH]OC(=O)C(O)C(N)=O + [H], 96.1
tert-butyl: CN(C)COC(=O)C(O)C(C)(C)C, CN(C)[CH]OC(=O)C(O)C(C)(C)C + [H], 96.3
ethyl: CCC(O)C(=O)OCN(C)C, CCC(O)C(=O)O[CH]N(C)C + [H], 96.5
vinyl: C=CC(O)C(=O)OCN(C)C, C=CC(O)C(=O)O[CH]N(C)C + [H], 96.5
isopropyl: CC(C)C(O)C(=O)OCN(C)C, CC(C)C(O)C(=O)O[CH]N(C)C + [H], 96.5
nitro: CN(C)COC(=O)C(O)[N+](=O)[O-], CN(C)[CH]OC(=O)C(O)[N+](=O)[O-] + [H], 96.6
trifluoromethyl: CN(C)COC(=O)C(O)C(F)(F)F, CN(C)[CH]OC(=O)C(O)C(F)(F)F + [H], 96.7
ethynyl: C#CC(O)C(=O)OCN(C)C, C#CC(O)C(=O)O[CH]N(C)C + [H], 96.7
cyano: CN(C)COC(=O)C(O)C#N, CN(C)[CH]OC(=O)C(O)C#N + [H], 96.7
benzyl: CN(C)COC(=O)C(O)Cc1ccccc1, CN(C)[CH]OC(=O)C(O)Cc1ccccc1 + [H], 98.1
methoxy: COC(O)C(=O)OCN(C)C, COC(O)C(=O)O[CH]N(C)C + [H], 98.4

substituent: molecule, product, bond dissociation enthalpy (kcal/mol)
dimethylamino: CN(C)c1ccc(CF)cc1, CN(C)c1[c]cc(CF)cc1 + [H], 110.4
dihydroxyboryl: OB(O)c1ccc(CF)cc1, OB(O)c1[c]cc(CF)cc1 + [H], 110.4
carbamoyl: NC(=O)c1ccc(CF)cc1, NC(=O)c1[c]cc(CF)cc1 + [H], 110.8
2-hydroxyethyl: OCCc1ccc(CF)cc1, OCCc1[c]cc(CF)cc1 + [H], 112.9
trifluoromethyl: FCc1ccc(C(F)(F)F)cc1, FCc1c[c]c(C(F)(F)F)cc1 + [H], 114.2
cyano: N#Cc1ccc(CF)cc1, N#Cc1[c]cc(CF)cc1 + [H], 114.6
nitro: O=[N+]([O-])c1ccc(CF)cc1, O=[N+]([O-])c1[c]cc(CF)cc1 + [H], 115.6

Hydrogenation of the C=N bond with [H][H]:

substituent: molecule, product, reaction enthalpy (kcal/mol)
acetamido: C=CC(NC(C)=O)OC=N, C=CC(NC(C)=O)OCN, -17.7
nitro: C=CC(OC=N)[N+](=O)[O-], C=CC(OCN)[N+](=O)[O-], -17.6
carbamoyl: C=CC(OC=N)C(N)=O, C=CC(OCN)C(N)=O, -16.7
difluoromethyl: C=CC(OC=N)C(F)F, C=CC(OCN)C(F)F, -15.9
phenyl: C=CC(OC=N)c1ccccc1, C=CC(OCN)c1ccccc1, -15.5
trimethylsilyl: C=CC(OC=N)[Si](C)(C)C, C=CC(OCN)[Si](C)(C)C, -15.5
tert-butyl: C=CC(OC=N)C(C)(C)C, C=CC(OCN)C(C)(C)C, -15.3
4-fluorophenyl: C=CC(OC=N)c1ccc(F)cc1, C=CC(OCN)c1ccc(F)cc1, -15.3
methyl: C=CC(C)OC=N, C=CC(C)OCN, -15.3
cyanomethyl: C=CC(CC#N)OC=N, C=CC(CC#N)OCN, -15.3
propargyl: C#CCC(C=C)OC=N, C#CCC(C=C)OCN, -15.2
hydroxy: C=CC(O)OC=N, C=CC(O)OCN, -13.2